A distorted molecule, computed positions (Å) and forces (kcal/mol/Å, ±0.2). Atoms in the order of the SMILES, hydrogens last

# N#CC[C@@H]1C[C@@H]1/C=C\Cl

Energy above the relaxed shape: 31.3 kcal/mol

atom  x (Å)   y (Å)   z (Å)   Fx (kcal/mol/Å)  Fy (kcal/mol/Å)  Fz (kcal/mol/Å)
N1    2.182   2.074   0.374   -48.2            -47.6            50.3
C2    1.490   1.363   1.037   58.8             44.3             -60.0
C3    0.627   0.401   1.679   -33.9            -20.1            -29.2
C4    0.222   -0.887  0.875   30.3             5.5              -7.8
C5    1.105   -1.303  -0.318  -106.6           -16.9            43.5
C6    -0.423  -0.825  -0.536  79.1             -12.0            59.3
C7    -0.572  0.485   -1.081  -166.6           0.2              -83.7
C8    -1.855  0.824   -1.756  127.8            -60.9            91.0
Cl9   -3.216  -0.149  -1.561  -14.6            -6.6             -4.5
H10   -0.303  0.902   1.854   -13.8            12.0             9.4
H11   1.007   0.096   2.614   14.9             -5.7             23.2
H12   -0.151  -1.646  1.588   6.0              8.4              -17.9
H13   1.773   -0.582  -0.575  46.3             34.7             -20.9
H14   1.292   -2.343  -0.408  8.3              -11.5            -8.1
H15   -1.134  -1.605  -0.639  -13.9            -4.9             -13.1
H16   0.188   1.155   -1.255  39.7             29.0             -1.9
H17   -1.943  1.738   -2.191  -13.7            52.1             -29.6